Computed isomers (isolated molecules, 298.15 K):

C17H10N4O2 (±0.04 eV):

{"isomer": "C#Cc1cccc(Cc2c(C=C)coc2C#Cc2nnon2)n1", "delta_h_relative_to_the_lowest_isomer_listed_ev": 5.944}
{"isomer": "Cn1nc(C(=O)O)nc1C#Cc1ccc2ccc(C#N)cc2c1", "delta_h_relative_to_the_lowest_isomer_listed_ev": 0.000}

C3H8NO4P (±0.008 eV):

{"isomer": "NC/C=C/OP(=O)(O)O", "delta_h_relative_to_the_lowest_isomer_listed_ev": 0.312}
{"isomer": "NC/C=C\\OP(=O)(O)O", "delta_h_relative_to_the_lowest_isomer_listed_ev": 0.000}

C13H21BrN4O2Si (±0.013 eV):

{"isomer": "C[Si](C)(C)[C@@]12CCC[C@H]1OC[C@@H]2NC(=O)n1cc(Br)nn1", "delta_h_relative_to_the_lowest_isomer_listed_ev": 0.713}
{"isomer": "C[Si](C)(C)[C@@]12CCC[C@@H]1OC[C@H]2NC(=O)n1cc(Br)nn1", "delta_h_relative_to_the_lowest_isomer_listed_ev": 0.000}
{"isomer": "C[Si](C)(C)[C@@]12CCC[C@@H]1OC[C@@H]2NC(=O)n1cc(Br)nn1", "delta_h_relative_to_the_lowest_isomer_listed_ev": 0.068}
{"isomer": "C[Si](C)(C)[C@@]12CCC[C@H]1OC[C@H]2NC(=O)n1cc(Br)nn1", "delta_h_relative_to_the_lowest_isomer_listed_ev": 0.772}